# Electron affinities of radicals (computed, gas phase, 298.15 K, ±0.5 kcal/mol)

radical            anion               electron affinity (kcal/mol)
COCCOP([O])(=O)OC  COCCOP(=O)([O-])OC  100.3